## Electron affinities of radicals, calculated (gas phase, 298.15 K, ±0.5 kcal/mol)

radical,anion,electron affinity (kcal/mol)
CSCC(O)[CH]C#N,CSCC(O)[CH-]C#N,42.4
COOCC(O)[CH]C#N,COOCC(O)[CH-]C#N,44.0
CSCC(O)[CH]C(N)=O,CSCC(O)[CH-]C(N)=O,49.0
COOCC(C)[O],COOCC(C)[O-],49.9
CSCC([O])CC1CC1,CSCC([O-])CC1CC1,51.9
COCC([O])CSC,COCC([O-])CSC,53.6
COCC([O])COOC,COCC([O-])COOC,54.2
CS(=O)(=O)[CH]C(O)CF,CS(=O)(=O)[CH-]C(O)CF,58.5
COOCC(O)C[O],COOCC(O)C[O-],59.3
CS(=O)(=O)[CH]C(O)CS,CS(=O)(=O)[CH-]C(O)CS,59.4
COOCC([O])CBr,COOCC([O-])CBr,60.4
[CH2]S(=O)(=O)CC(O)CF,[CH2-]S(=O)(=O)CC(O)CF,61.5
COOCC([O])CO,COOCC([O-])CO,62.6
COOCC([O])CC#N,COOCC([O-])CC#N,63.7
[CH2]S(=O)(=O)CC(O)CS,[CH2-]S(=O)(=O)CC(O)CS,64.7
CSCC([O])CBr,CSCC([O-])CBr,65.3
CSCC([O])CC#N,CSCC([O-])CC#N,66.0
CS(=O)(=O)CC(O)C[S],CS(=O)(=O)CC(O)C[S-],68.9
CSCC([O])CC(N)=O,CSCC([O-])CC(N)=O,70.2
CS(=O)(=O)CC([O])CS,CS(=O)(=O)CC([O-])CS,72.0
CS(=O)(=O)CC([O])CF,CS(=O)(=O)CC([O-])CF,74.3
CSCC(O)CC([NH])=O,CSCC(O)CC([NH-])=O,79.8